**Reaction thermochemistry (computed, isolated molecules, 298.15 K, ±0.02 eV)**

reaction                                                                                                          type                                                   heat of reaction (eV)
NCCC(N)CO ⇌ NCCC(N)C=O + [H][H] (hydrogen)                                                                        loss of hydrogen from the alcohol                      0.848
NCCC(N)CO + C (methane) ⇌ CCCN + NCCO (ethanolamine)                                                              exchange of groups with methane                        0.282
NCCC(N)CO + ClCl (chlorine) ⇌ NCCC(N)C(O)Cl + Cl (hydrogen chloride)                                              chlorination of a saturated carbon                     -1.621
NCCC(N)CO + C (methane) ⇌ CC(N)CO + CCN (ethylamine)                                                              exchange of groups with methane                        0.139
NCCC(N)CO + ClCl (chlorine) ⇌ NCC(Cl)C(N)CO + Cl (hydrogen chloride)                                              chlorination of a saturated carbon                     -1.351
NCCC(N)CO ⇌ C=C(N)CCN + O (water)                                                                                 loss of water                                          0.142
CCCC[N+](=O)[O-] + 3 [H][H] (hydrogen) ⇌ CCCCN + 2 O (water)                                                      reduction of the nitro group with hydrogen             -4.406
CCCC[N+](=O)[O-] + C (methane) ⇌ CCCC (butane) + C[N+](=O)[O-] (nitromethane)                                     exchange of groups with methane                        0.230
CCCC[N+](=O)[O-] + ClCl (chlorine) ⇌ O=[N+]([O-])CCCCCl + Cl (hydrogen chloride)                                  chlorination of a saturated carbon                     -1.255
CCCC[N+](=O)[O-] + ClCl (chlorine) ⇌ CC(Cl)CC[N+](=O)[O-] + Cl (hydrogen chloride)                                chlorination of a saturated carbon                     -1.366
CCCC[N+](=O)[O-] + C (methane) ⇌ CCC (propane) + CC[N+](=O)[O-]                                                   exchange of groups with methane                        0.142
ClCC1CS1 + C (methane) ⇌ CC1CS1 + CCl (chloromethane)                                                             exchange of groups with methane                        0.180
ClCC1CS1 + ClCl (chlorine) ⇌ ClCC1(Cl)CS1 + Cl (hydrogen chloride)                                                chlorination of a saturated carbon                     -1.146
ClCC1CS1 + OO (hydrogen peroxide) ⇌ O=S1CC1CCl + O (water)                                                        oxidation of the sulfur atom with hydrogen peroxide    -2.091
ClCC1CS1 ⇌ C=C1CS1 + Cl (hydrogen chloride)                                                                       loss of hydrogen chloride                              0.948
ClCC1CS1 + O (water) ⇌ OCC1CS1 + Cl (hydrogen chloride)                                                           exchange of chlorine for hydroxyl                      0.195
ClCC1CS1 + ClCl (chlorine) ⇌ ClCC1SC1Cl + Cl (hydrogen chloride)                                                  chlorination of a saturated carbon                     -1.142
C=CNCC1CCSC1 + O (water) ⇌ OCCNCC1CCSC1                                                                           addition of water to the C=C bond                      -0.181
C=CNCC1CCSC1 + C=CC=C (1,3-butadiene) ⇌ C1=CCC(NCC2CCSC2)CC1                                                      Diels-Alder reaction with 1,3-butadiene                -1.510
C=CNCC1CCSC1 + Br (hydrogen bromide) ⇌ BrCCNCC1CCSC1                                                              addition of hydrogen bromide to the C=C bond           -0.507
C=CNCC1CCSC1 + BrBr (bromine) ⇌ BrCC(Br)NCC1CCSC1                                                                 addition of bromine to the C=C bond                    -1.243
C=CNCC1CCSC1 + Cl (hydrogen chloride) ⇌ ClCCNCC1CCSC1                                                             addition of hydrogen chloride to the C=C bond          -0.421
C=CNCC1CCSC1 + C (methane) ⇌ C=CNC + CC1CCSC1                                                                     exchange of groups with methane                        0.175
C=CNCC1CCSC1 + ClCl (chlorine) ⇌ C=CNCC1CSCC1Cl + Cl (hydrogen chloride)                                          chlorination of a saturated carbon                     -1.338
C=CNCC1CCSC1 + [H][H] (hydrogen) ⇌ CCNCC1CCSC1                                                                    hydrogenation of the C=C bond                          -1.059
CC(C)CC(O)CCN + C (methane) ⇌ CC(C)CCO + CCCN                                                                     exchange of groups with methane                        0.383
CC(C)CC(O)CCN + C (methane) ⇌ CC (ethane) + CCCC(O)CCN                                                            exchange of groups with methane                        0.114
CC(C)CC(O)CCN + ClCl (chlorine) ⇌ CC(C)CC(O)(Cl)CCN + Cl (hydrogen chloride)                                      chlorination of a saturated carbon                     -1.586
CC(C)CC(O)CCN ⇌ CC(C)C=CCCN + O (water)                                                                           loss of water                                          0.480
CC(C)CC(O)CCN ⇌ CC(C)CC(=O)CCN + [H][H] (hydrogen)                                                                loss of hydrogen from the alcohol                      0.572
CC(C)CC(O)CCN + ClCl (chlorine) ⇌ CC(CCl)CC(O)CCN + Cl (hydrogen chloride)                                        chlorination of a saturated carbon                     -1.306
CC(C)CC(O)CCN ⇌ CC(C)CC=CCN + O (water)                                                                           loss of water                                          0.501
FC(F)C1CCNS1 + C (methane) ⇌ CC1CCNS1 + FCF                                                                       exchange of groups with methane                        0.378
FC(F)C1CCNS1 + ClCl (chlorine) ⇌ FC(F)C1CC(Cl)NS1 + Cl (hydrogen chloride)                                        chlorination of a saturated carbon                     -1.261
FC(F)C1CCNS1 + ClCl (chlorine) ⇌ FC(F)C1SNCC1Cl + Cl (hydrogen chloride)                                          chlorination of a saturated carbon                     -1.243
CN=C(C[SiH3])OC + ClCl (chlorine) ⇌ CN=C(C[SiH3])OCCl + Cl (hydrogen chloride)                                    chlorination of a saturated carbon                     -1.284
CN=C(C[SiH3])OC + [H][H] (hydrogen) ⇌ CNC(C[SiH3])OC                                                              hydrogenation of the C=N bond                          -0.483
CN=C(C[SiH3])OC + C (methane) ⇌ CC[SiH3] + CN=COC                                                                 exchange of groups with methane                        0.364
CN=C(C[SiH3])OC + ClCl (chlorine) ⇌ COC(C[SiH3])=NCCl + Cl (hydrogen chloride)                                    chlorination of a saturated carbon                     -1.319
CN=C(C[SiH3])OC + C (methane) ⇌ CN=C(C)OC + C[SiH3]                                                               exchange of groups with methane                        0.058
O=Cc1coc(F)n1 + CN (methylamine) ⇌ CN=Cc1coc(F)n1 + O (water)                                                     imine formation with methylamine                       -0.292
O=Cc1coc(F)n1 + C#N (hydrogen cyanide) ⇌ N#CC(O)c1coc(F)n1                                                        addition of hydrogen cyanide to the carbonyl group     -0.445
O=Cc1coc(F)n1 + O[N+](=O)[O-] (nitric acid) ⇌ O=Cc1nc(F)oc1[N+](=O)[O-] + O (water)                               nitration of the aromatic ring with nitric acid        -0.720
O=Cc1coc(F)n1 + ClCl (chlorine) ⇌ O=Cc1nc(F)oc1Cl + Cl (hydrogen chloride)                                        chlorination of the aromatic ring                      -1.034
O=Cc1coc(F)n1 + O (water) ⇌ OC(O)c1coc(F)n1                                                                       hydration of the carbonyl group                        -0.228
O=Cc1coc(F)n1 + NO (hydroxylamine) ⇌ ON=Cc1coc(F)n1 + O (water)                                                   oxime formation                                        -0.676
O=Cc1coc(F)n1 + OO (hydrogen peroxide) ⇌ O=C(O)c1coc(F)n1 + O (water)                                             oxidation of the C(=O)-H group with hydrogen peroxide  -3.736
O=Cc1coc(F)n1 + [H][H] (hydrogen) ⇌ OCc1coc(F)n1                                                                  hydrogenation of the C=O bond                          -0.758
CS(=O)(=O)C=CCCl + BrBr (bromine) ⇌ CS(=O)(=O)C(Br)C(Br)CCl                                                       addition of bromine to the C=C bond                    -1.079
CS(=O)(=O)C=CCCl + Br (hydrogen bromide) ⇌ CS(=O)(=O)C(Br)CCCl                                                    addition of hydrogen bromide to the C=C bond           -0.739
CS(=O)(=O)C=CCCl + Cl (hydrogen chloride) ⇌ CS(=O)(=O)CC(Cl)CCl                                                   addition of hydrogen chloride to the C=C bond          -0.677
CS(=O)(=O)C=CCCl + C (methane) ⇌ C=CS(C)(=O)=O + CCCl (chloroethane)                                              exchange of groups with methane                        0.164
CS(=O)(=O)C=CCCl + C (methane) ⇌ CC=CS(C)(=O)=O + CCl (chloromethane)                                             exchange of groups with methane                        0.079
CS(=O)(=O)C=CCCl + Br (hydrogen bromide) ⇌ CS(=O)(=O)CC(Br)CCl                                                    addition of hydrogen bromide to the C=C bond           -0.762
CS(=O)(=O)C=CCCl + ClCl (chlorine) ⇌ O=S(=O)(C=CCCl)CCl + Cl (hydrogen chloride)                                  chlorination of a saturated carbon                     -0.983
CS(=O)(=O)C=CCCl + ClCl (chlorine) ⇌ CS(=O)(=O)C=CC(Cl)Cl + Cl (hydrogen chloride)                                chlorination of a saturated carbon                     -1.073
OB(O)c1ccccn1 (2-dihydroxyborylpyridine) + O[N+](=O)[O-] (nitric acid) ⇌ O=[N+]([O-])c1ccc(B(O)O)nc1 + O (water)  nitration of the aromatic ring with nitric acid        -1.211
OB(O)c1ccccn1 (2-dihydroxyborylpyridine) + ClCl (chlorine) ⇌ OB(O)c1cccc(Cl)n1 + Cl (hydrogen chloride)           chlorination of the aromatic ring                      -1.337
OB(O)c1ccccn1 (2-dihydroxyborylpyridine) + ClCl (chlorine) ⇌ OB(O)c1cc(Cl)ccn1 + Cl (hydrogen chloride)           chlorination of the aromatic ring                      -1.270
OB(O)c1ccccn1 (2-dihydroxyborylpyridine) + O[N+](=O)[O-] (nitric acid) ⇌ O=[N+]([O-])c1cccc(B(O)O)n1 + O (water)  nitration of the aromatic ring with nitric acid        -1.254
C=CC(S)OC=CC + [H][H] (hydrogen) ⇌ C=CC(S)OCCC                                                                    hydrogenation of the C=C bond                          -1.197
C=CC(S)OC=CC + Cl (hydrogen chloride) ⇌ C=CC(S)OC(Cl)CC                                                           addition of hydrogen chloride to the C=C bond          -0.741
C=CC(S)OC=CC + C=CC=C (1,3-butadiene) ⇌ CC=COC(S)C1CC=CCC1                                                        Diels-Alder reaction with 1,3-butadiene                -1.768
C=CC(S)OC=CC + BrBr (bromine) ⇌ C=CC(S)OC(Br)C(C)Br                                                               addition of bromine to the C=C bond                    -1.259
C=CC(S)OC=CC + C=CC=C (1,3-butadiene) ⇌ C=CC(S)OC1CC=CCC1C                                                        Diels-Alder reaction with 1,3-butadiene                -1.744
C=CC(S)OC=CC + [H][H] (hydrogen) ⇌ CC=COC(S)CC                                                                    hydrogenation of the C=C bond                          -1.354
C=CC(S)OC=CC + C (methane) ⇌ C=C (ethylene) + CC=COC(C)S                                                          exchange of groups with methane                        0.160
C=CC(S)OC=CC + Br (hydrogen bromide) ⇌ CC=COC(S)CCBr                                                              addition of hydrogen bromide to the C=C bond           -0.739
CON1C=CCC1 + Br (hydrogen bromide) ⇌ CON1CCC(Br)C1                                                                addition of hydrogen bromide to the C=C bond           -0.639
CON1C=CCC1 + Br (hydrogen bromide) ⇌ CON1CCCC1Br                                                                  addition of hydrogen bromide to the C=C bond           -0.764
CON1C=CCC1 + O (water) ⇌ CON1CCC(O)C1                                                                             addition of water to the C=C bond                      -0.411
CON1C=CCC1 + Cl (hydrogen chloride) ⇌ CON1CCC(Cl)C1                                                               addition of hydrogen chloride to the C=C bond          -0.558
CON1C=CCC1 + ClCl (chlorine) ⇌ CON1C=CC(Cl)C1 + Cl (hydrogen chloride)                                            chlorination of a saturated carbon                     -1.311
CON1C=CCC1 + [H][H] (hydrogen) ⇌ CON1CCCC1                                                                        hydrogenation of the C=C bond                          -1.149
CON1C=CCC1 + ClCl (chlorine) ⇌ ClCON1C=CCC1 + Cl (hydrogen chloride)                                              chlorination of a saturated carbon                     -1.416
CON1C=CCC1 + Cl (hydrogen chloride) ⇌ CON1CCCC1Cl                                                                 addition of hydrogen chloride to the C=C bond          -0.660